Calculated positions (Å) and forces (kcal/mol/Å, ±0.2), distorted molecules. Atoms in the order of the SMILES, hydrogens last

CN(C)[C@@H](CO)OP(=O)(O)O:

Energy above the relaxed shape: 25.1 kcal/mol

{"atoms": ["C", "N", "C", "C", "C", "O", "O", "P", "O", "O", "O", "H", "H", "H", "H", "H", "H", "H", "H", "H", "H", "H", "H"],
 "positions": [[-0.303, 2.303, 0.834], [0.54, 1.132, 1.032], [0.22, 0.476, 2.294], [0.554, 0.288, -0.103], [1.634, -0.78, -0.047], [1.586, -1.631, -1.183], [-1.007, -0.505, -0.312], [-1.164, -0.888, -1.712], [-0.432, -0.233, -2.789], [-1.067, -2.463, -1.632], [-2.72, -0.682, -1.775], [-0.137, 3.002, 1.651], [-0.034, 2.793, -0.1], [-1.368, 2.048, 0.801], [-0.803, 0.087, 2.312], [0.329, 1.205, 3.094], [0.91, -0.338, 2.493], [0.703, 0.905, -0.99], [1.494, -1.43, 0.813], [2.602, -0.283, 0.036], [1.552, -1.085, -1.979], [-0.141, -2.698, -1.469], [-3.211, -1.358, -1.302]],
 "forces": [[-1.1, 5.9, -1.7], [-19.8, -23.6, -23.7], [2.8, -1.5, 5.2], [-0.7, 11.2, 30.6], [-17.1, -13.2, -4.7], [4.2, 2.4, 3.0], [108.2, 83.5, 126.9], [-50.8, -42.6, -82.9], [9.1, 4.5, 2.0], [8.0, -18.4, -16.4], [-26.4, -4.6, -30.2], [0.5, -0.3, -0.1], [-0.3, -0.4, 0.8], [2.0, -1.4, 0.3], [1.3, 1.2, -2.5], [0.2, 0.2, -0.1], [-0.1, 0.1, -0.2], [-16.2, -6.2, -3.0], [1.2, 0.2, -0.3], [-1.7, 3.0, -0.3], [-1.4, -0.6, -0.5], [-4.2, -0.8, -1.2], [2.2, 1.6, -1.1]]}

C=C/C=C/C=N/Br:

Energy above the relaxed shape: 23.8 kcal/mol

{"atoms": ["C", "C", "C", "C", "C", "N", "Br", "H", "H", "H", "H", "H", "H"],
 "positions": [[-0.802, 0.024, -2.719], [-0.023, -0.37, -1.703], [-0.211, 0.087, -0.342], [0.565, -0.291, 0.69], [0.328, 0.199, 2.033], [1.006, -0.151, 2.864], [0.65, 0.539, 4.653], [-1.619, 0.714, -2.558], [-0.638, -0.332, -3.724], [0.792, -1.061, -1.882], [-1.032, 0.775, -0.162], [1.393, -0.974, 0.552], [-0.499, 0.89, 2.19]],
 "forces": [[0.7, -0.3, 1.2], [-0.6, 0.0, -2.1], [1.7, -0.6, 3.6], [-5.2, -1.3, -23.7], [-203.5, 110.3, -226.1], [212.9, -107.9, 269.2], [0.2, -3.6, -14.8], [0.0, 0.0, -0.1], [0.0, -0.1, -0.3], [0.1, 0.0, 0.0], [0.3, -0.1, 0.0], [0.0, 0.1, 0.8], [-6.6, 3.6, -7.7]]}

C=CCC/C(O)=C\CC(=O)O:

Energy above the relaxed shape: 23.2 kcal/mol

{"atoms": ["C", "C", "C", "C", "C", "O", "C", "C", "C", "O", "O", "H", "H", "H", "H", "H", "H", "H", "H", "H", "H", "H", "H"],
 "positions": [[-0.106, 2.614, -0.791], [-0.699, 1.609, -0.146], [-1.816, 0.791, -0.715], [-1.396, -0.665, -0.974], [-1.024, -1.378, 0.286], [-2.154, -1.735, 0.974], [0.203, -1.624, 0.752], [1.474, -1.201, 0.094], [2.237, -0.181, 0.902], [1.897, 0.297, 1.952], [3.396, 0.15, 0.294], [-0.425, 2.914, -1.78], [0.707, 3.166, -0.34], [-0.349, 1.336, 0.843], [-2.155, 1.232, -1.654], [-2.664, 0.788, -0.028], [-2.228, -1.206, -1.427], [-0.567, -0.683, -1.68], [-1.897, -2.101, 1.824], [0.299, -2.123, 1.71], [2.149, -2.045, -0.066], [1.254, -0.626, -1.181], [3.819, 0.807, 0.861]],
 "forces": [[0.1, -0.2, 0.9], [0.2, 0.9, -0.3], [-0.2, -0.2, -0.2], [-1.1, -0.5, -0.4], [-1.8, 0.7, -0.5], [0.4, -0.1, 0.1], [0.5, 4.0, -7.7], [-13.9, 33.6, -73.3], [-1.1, 3.8, -9.2], [-0.8, -1.3, 0.2], [0.6, 0.5, 1.5], [-0.1, 0.1, -0.4], [-0.3, -0.1, -0.2], [0.1, -0.1, 0.0], [0.1, 0.0, 0.1], [0.1, 0.0, 0.1], [-0.1, 0.0, 0.2], [-1.8, -0.2, 0.6], [-0.1, 0.0, -0.2], [1.4, -0.5, 0.1], [-1.1, 2.3, -6.0], [18.9, -41.8, 94.8], [0.0, -0.9, -0.1]]}

O=C(O)CC/C(O)=C\[C@@H]1CO1:

Energy above the relaxed shape: 6.3 kcal/mol

{"atoms": ["O", "C", "O", "C", "C", "C", "O", "C", "C", "C", "O", "H", "H", "H", "H", "H", "H", "H", "H", "H", "H"],
 "positions": [[2.528, 1.722, 1.219], [1.74, 1.279, 2.029], [1.733, 1.676, 3.285], [0.787, 0.179, 1.745], [0.893, -0.474, 0.352], [0.359, 0.309, -0.757], [1.04, 1.442, -1.11], [-0.775, 0.018, -1.471], [-1.642, -1.104, -1.25], [-2.616, -1.561, -2.273], [-3.032, -0.838, -1.081], [2.362, 2.4, 3.368], [-0.259, 0.624, 1.849], [0.822, -0.545, 2.504], [1.974, -0.667, 0.2], [0.411, -1.419, 0.382], [1.754, 1.592, -0.48], [-1.073, 0.718, -2.264], [-1.297, -1.913, -0.568], [-2.91, -2.574, -2.339], [-2.668, -0.953, -3.179]],
 "forces": [[-3.8, 5.8, -0.6], [23.7, -10.9, -20.0], [-9.8, 4.6, 18.7], [-58.8, 29.7, -27.0], [40.4, 3.4, 25.6], [-35.7, 18.6, -41.0], [-6.2, -7.5, -0.9], [37.8, 32.6, 5.2], [-9.1, -49.3, 9.8], [14.5, 43.7, 10.9], [-6.8, -5.9, -10.7], [3.3, 1.6, -0.8], [26.9, -9.9, -1.8], [7.4, -22.8, 25.4], [-10.9, 0.0, -4.5], [-9.3, -17.4, 3.5], [3.2, -0.3, 3.6], [5.5, -6.4, 10.0], [-3.4, 16.7, -11.2], [-6.5, -18.9, 1.1], [-2.6, -7.2, 4.7]]}